**Calculated reaction enthalpies from bond strengths (isolated molecules, 298.15 K, bond dissociation enthalpies in kcal/mol, ±0.6 kcal/mol)**

C=CC1CCN(C(=O)O)C(=O)C1 + ClCl -> C=CC1CC(=O)N(C(=O)O)CC1Cl + Cl; broken C-H in C=CC1CCN(C(=O)O)C(=O)C1 100.1, Cl-Cl in ClCl 57.8; formed C-Cl in C=CC1CC(=O)N(C(=O)O)CC1Cl 83.0, H-Cl in Cl 103.0; ΔH 157.9 - 186.0 = -28.1 kcal/mol

COc1nc(C(N)=O)cc([N+](=O)[O-])n1 + O -> COO + NC(=O)c1cc([N+](=O)[O-])ncn1; broken O-C in COc1nc(C(N)=O)cc([N+](=O)[O-])n1 110.5, O-H in O 118.6; formed O-O in COO 44.1, C-H in NC(=O)c1cc([N+](=O)[O-])ncn1 110.8; ΔH 229.1 - 154.9 = 74.2 kcal/mol